Geometry and vibrations of C=CCOC(=O)NCSC, C6H11NO2S, computed (gas phase, Å, at the energy minimum)

21
C6H11NO2S
H 1.74 -4.37 -1.88
H -1.22 1.11 3.79
C -1.11 1.27 2.72
H 0.44 3.76 0.47
C -0.07 2.82 0.71
N 0.58 1.72 0.05
H -0.64 0.39 2.28
C 1.04 -2.38 -1.89
H -0.53 -1.00 -2.37
H 0.19 -4.05 -0.93
C -0.15 0.71 -0.49
H 1.85 -2.01 -2.50
H -1.09 2.87 0.34
O 0.67 -0.31 -0.84
H -0.74 -1.84 -0.83
H 1.54 1.51 0.28
H -2.09 1.43 2.28
S -0.07 2.73 2.52
C 0.99 -3.67 -1.55
O -1.34 0.72 -0.67
C -0.00 -1.40 -1.50

Harmonic vibrations (cm^-1): 28, 52, 67, 75, 96, 131, 168, 182, 228, 304, 330, 360, 426, 517, 533, 652, 700, 723, 767, 786, 885, 938, 953, 976, 981, 1005, 1021, 1037, 1060, 1176, 1190, 1248, 1273, 1287, 1318, 1335, 1365, 1390, 1466, 1470, 1475, 1488, 1512, 1552, 1702, 1787, 3050, 3061, 3080, 3113, 3140, 3146, 3148, 3152, 3172, 3243, 3637
Zero-point energy: 448.4 kJ/mol
Entropy at 298.15 K (vibrations below 60 cm^-1 counted as 60): 463.5 J/(mol K)
Rotational constants (GHz): 2.673, 0.449, 0.432